Enthalpies of isomers, calculated (isolated molecules, 298.15 K):

C7H12F3NOS (±1 kJ/mol)

| isomer | enthalpy above the lowest of these (kJ/mol) |
| --- | --- |
| CN[C@H]1CC[C@@H](OC(F)(F)F)CS1 | 0.2 |
| CN[C@H]1CC[C@H](OC(F)(F)F)CS1 | 0.0 |

C7H9NO3S (±0.9 kJ/mol)

| isomer | enthalpy above the lowest of these (kJ/mol) |
| --- | --- |
| C[S@](=O)[C@@H]1C=C[C@H]([N+](=O)[O-])C=C1 | 0.0 |
| C[S@](=O)[C@@H]1C=C[C@@H]([N+](=O)[O-])C=C1 | 7.0 |

C13H18N2O3S2 (±4 kJ/mol)

| isomer | enthalpy above the lowest of these (kJ/mol) |
| --- | --- |
| O=S(=O)(Nc1cccnc1)[C@]12CSC[C@H]1CC[C@H](O)C2 | 0.0 |
| CN(CS(N)(=O)=O)c1cccc(C(=O)[C@H]2CCCS2)c1 | 15.9 |
| CC(C)(C)c1cccc2c1C[C@](/C=N/O)(S(N)(=O)=O)S2 | 125.2 |
| O=S(=O)(c1ccns1)[C@]12CC[C@H]3CCC[C@H]3[C@H]1NCO2 | 77.6 |

C13H11F3O2 (±1.2 kJ/mol)

| isomer | enthalpy above the lowest of these (kJ/mol) |
| --- | --- |
| O=C(O)[C@H]1C[C@H]1/C=C/c1ccc(C(F)(F)F)cc1 | 0.0 |
| O=C(O)[C@H]1C[C@@H]1/C=C\c1ccc(C(F)(F)F)cc1 | 4.6 |
| O=C(O)[C@H]1C[C@@H]1/C=C/c1ccc(C(F)(F)F)cc1 | 2.5 |
| O=C(O)[C@H]1C[C@H]1/C=C\c1ccc(C(F)(F)F)cc1 | 8.7 |